Calculated conformers (isolated molecules, atoms numbered as in the SMILES, hydrogens last, from a machine-learned potential, ±0.4 kJ/mol)

C#CN(N)c1cc(N(C)c2nnc[nH]2)c(CN)nn1

conformer: shape | relative energy (kJ/mol)
1: C2-N3-N4-H21 -121°; C2-N3-C5-C6 0°; C6-C7-N8-C9 -28°; C7-N8-C10-N11 -148°; C7-C15-C16-N17 107°; hydrogen bond N14-H···N17 1.85 Å | 0.0
2: C2-N3-N4-H21 61°; C2-N3-C5-C6 176°; C6-C7-N8-C9 29°; C7-N8-C10-N11 147°; C7-C15-C16-N17 -107°; hydrogen bond N14-H···N17 1.85 Å | 6.6
3: C2-N3-N4-H21 121°; C2-N3-C5-C6 -2°; C6-C7-N8-C9 -115°; C7-N8-C10-N11 -139°; C7-C15-C16-N17 -99° | 21.9
4: C2-N3-N4-H21 -122°; C2-N3-C5-C6 -178°; C6-C7-N8-C9 -31°; C7-N8-C10-N11 -142°; C7-C15-C16-N17 105°; hydrogen bond N14-H···N17 1.84 Å | 22.9

C[C@@H]([C@@H]1CO[C@@](O)(Br)C1)N(C)C

1: C1-C2-C3-C4 -67°; O5-C6-O7-H20 54°; C1-C2-N10-C11 -58° | 0.0
2: C1-C2-C3-C4 -59°; O5-C6-O7-H20 54°; C1-C2-N10-C11 -75° | 8.1
3: C1-C2-C3-C4 65°; O5-C6-O7-H20 54°; C1-C2-N10-C11 174° | 8.6
4: C1-C2-C3-C4 -95°; O5-C6-O7-H20 -99°; C1-C2-N10-C11 69°; hydrogen bond O7-H···N10 1.94 Å | 14.4

C[C@@H]([C@H]1CO[C@@](O)(Br)C1)N(C)C

1: C1-C2-C3-C4 177°; O5-C6-O7-H20 55°; C1-C2-N10-C11 75° | 0.0
2: C1-C2-C3-C4 -168°; O5-C6-O7-H20 55°; C1-C2-N10-C11 -47° | 8.7
3: C1-C2-C3-C4 -177°; O5-C6-O7-H20 54°; C1-C2-N10-C11 -75° | 11.9
4: C1-C2-C3-C4 -62°; O5-C6-O7-H20 56°; C1-C2-N10-C11 53° | 13.4
5: C1-C2-C3-C4 -80°; O5-C6-O7-H20 48°; C1-C2-N10-C11 -76° | 18.9

CO[C@@H](CCn1ncnn1)c1cccc(NC(C)=O)c1

1: C1-O2-C3-C4 172°; O2-C3-C4-C5 178°; C3-C4-C5-N6 -79°; C4-C5-N6-N7 121°; O2-C3-C11-C12 117° | 0.0
2: C1-O2-C3-C4 169°; O2-C3-C4-C5 -175°; C3-C4-C5-N6 71°; C4-C5-N6-N7 -85°; O2-C3-C11-C12 142° | 2.9
3: C1-O2-C3-C4 76°; O2-C3-C4-C5 66°; C3-C4-C5-N6 -65°; C4-C5-N6-N7 -59°; O2-C3-C11-C12 160° | 3.3
4: C1-O2-C3-C4 170°; O2-C3-C4-C5 -58°; C3-C4-C5-N6 -177°; C4-C5-N6-N7 69°; O2-C3-C11-C12 -42° | 3.4
5: C1-O2-C3-C4 170°; O2-C3-C4-C5 -57°; C3-C4-C5-N6 -176°; C4-C5-N6-N7 72°; O2-C3-C11-C12 140° | 4.1

C=C[C@@H](N/C=C/c1ccc(F)cc1)[Si](C)(C)C

1: C1-C2-C3-N4 -14°; C2-C3-N4-C5 -82°; C3-N4-C5-C6 15°; C5-C6-C7-C8 -158°; C2-C3-Si14-C15 172° | 0.0
2: C1-C2-C3-N4 145°; C2-C3-N4-C5 -76°; C3-N4-C5-C6 13°; C5-C6-C7-C8 15°; C2-C3-Si14-C15 -49° | 0.6
3: C1-C2-C3-N4 136°; C2-C3-N4-C5 -64°; C3-N4-C5-C6 -149°; C5-C6-C7-C8 15°; C2-C3-Si14-C15 -169° | 3.4
4: C1-C2-C3-N4 -5°; C2-C3-N4-C5 -148°; C3-N4-C5-C6 9°; C5-C6-C7-C8 156°; C2-C3-Si14-C15 172° | 5.7

O=C(O)CC=C=C[SiH3]

1: O1-C2-O3-H9 0°; O1-C2-C4-C5 11°; C2-C4-C5-C6 130° | 0.0
2: O1-C2-O3-H9 -1°; O1-C2-C4-C5 122°; C2-C4-C5-C6 -117° | 1.8
3: O1-C2-O3-H9 0°; O1-C2-C4-C5 -125°; C2-C4-C5-C6 118° | 2.0